# Geometry and vibrations (calculated, gas phase, Å, at the energy minimum)

## CO[C@@](O)(CC=O)[C@H]1CO1, C6H10O4

20
CO[C@@](O)(CC=O)[C@H]1CO1 C6H10O4
H -1.098 -2.322 -1.876
H -2.518 0.323 2.658
C -0.473 -1.465 -1.651
C 2.273 0.627 -0.761
H 3.225 0.197 -1.046
C -0.585 0.258 1.571
C -2.046 0.589 1.699
O 2.158 0.959 0.628
H -0.716 -0.645 -2.324
H -0.021 1.081 2.019
C 1.390 -0.128 0.123
H -0.372 -0.639 2.152
H -1.339 1.397 -0.463
H 1.702 -1.105 0.479
O -0.750 -1.116 -0.302
C -0.113 0.067 0.134
H 0.575 -1.740 -1.784
H 1.833 1.350 -1.432
O -2.700 1.148 0.845
O -0.422 1.163 -0.668

Harmonic vibrations (cm^-1): 77, 83, 95, 105, 166, 182, 224, 264, 310, 378, 398, 440, 529, 593, 659, 690, 745, 862, 872, 907, 922, 982, 1009, 1080, 1099, 1111, 1150, 1170, 1186, 1187, 1224, 1233, 1269, 1297, 1355, 1408, 1428, 1448, 1473, 1494, 1503, 1523, 1529, 1766, 2962, 3029, 3048, 3107, 3108, 3125, 3136, 3155, 3233, 3679
Zero-point energy: 425 kJ/mol
Entropy at 298.15 K (vibrations below 60 cm^-1 counted as 60): 422.8 J/(mol K)
Rotational constants (GHz): 1.975, 1.089, 0.868

## CC[C@@]12CC[C@]1(/C=C/c1cccc(O)c1B(O)O)CCSC2, C17H23BO3S

45
CC[C@@]12CC[C@]1(/C=C/c1cccc(O)c1B(O)O)CCSC2 C17H23BO3S
H 0.383 1.985 0.049
C -1.818 -2.808 1.784
H 2.447 0.592 -2.391
H -3.631 0.141 1.165
C -3.211 0.044 -2.811
C 4.399 0.720 -1.490
O 3.000 1.931 3.342
H -3.381 -0.351 -3.811
H -0.717 -2.670 -0.064
C -1.741 -0.117 -2.437
C 3.025 1.271 0.906
H -1.083 -3.401 2.327
O 5.217 1.492 1.928
C -2.082 -1.002 0.002
H -1.393 -1.111 -2.734
H -2.563 -3.495 1.385
C 0.081 0.099 -0.828
H -3.482 1.099 -2.821
H 6.192 0.973 -0.321
S -4.357 -0.768 -1.653
B 2.288 1.435 2.274
H -3.032 1.553 -0.731
H -1.166 0.599 -3.029
H 0.556 0.711 1.759
C -1.144 -1.995 0.684
H -1.586 2.035 0.152
C 4.432 1.258 0.852
C 0.844 1.083 -0.339
O 0.996 1.087 2.527
C -2.171 1.182 -0.182
H -0.304 -1.448 1.117
H -3.833 -2.262 0.044
C 5.112 0.978 -0.336
H 4.927 0.509 -2.409
C -1.412 0.072 -0.953
C -2.575 0.159 0.899
H -2.314 -2.154 2.502
C 2.324 1.025 -0.300
H 4.658 1.723 2.683
H -2.779 -2.551 -1.331
H 0.588 -0.791 -1.196
H 2.482 1.940 4.149
C -3.201 -1.770 -0.695
H -1.981 0.247 1.810
C 3.006 0.752 -1.480

Harmonic vibrations (cm^-1): 18, 33, 44, 60, 77, 86, 103, 118, 162, 170, 176, 203, 233, 236, 246, 262, 289, 295, 323, 335, 342, 359, 373, 401, 455, 456, 468, 516, 523, 542, 549, 562, 579, 589, 616, 631, 639, 658, 670, 695, 728, 754, 768, 776, 802, 806, 821, 829, 862, 870, 903, 910, 940, 967, 973, 992, 994, 1000, 1018, 1022, 1025, 1031, 1050, 1058, 1072, 1079, 1112, 1134, 1156, 1160, 1179, 1194, 1216, 1230, 1241, 1244, 1250, 1261, 1268, 1274, 1287, 1311, 1318, 1330, 1333, 1336, 1347, 1365, 1372, 1374, 1380, 1416, 1419, 1463, 1476, 1485, 1488, 1492, 1498, 1506, 1508, 1517, 1522, 1618, 1655, 1694, 3018, 3020, 3035, 3040, 3050, 3055, 3063, 3065, 3086, 3096, 3106, 3110, 3113, 3116, 3121, 3139, 3153, 3183, 3198, 3210, 3690, 3790, 3854
Zero-point energy: 992 kJ/mol
Entropy at 298.15 K (vibrations below 60 cm^-1 counted as 60): 625.4 J/(mol K)
Rotational constants (GHz): 0.524, 0.134, 0.120

## CC(=O)CCC(=S)N(C)C, C7H13NOS

23
CC(=O)CCC(=S)N(C)C C7H13NOS
H -0.630 -0.912 -3.572
H 1.556 1.072 1.615
C 0.479 0.617 -0.882
H -2.243 -0.607 -2.323
C 0.976 -1.172 2.973
S 2.134 0.514 -1.039
H -2.248 1.017 -1.641
H 0.538 -2.126 3.248
H 0.696 -1.561 -2.573
H -1.191 1.314 0.317
H 0.070 1.541 2.429
N -0.364 0.060 -1.757
H 1.073 -0.529 3.847
O -0.723 -1.098 1.309
H 0.145 2.442 0.122
H 1.980 -1.332 2.576
C 0.152 -0.507 1.908
H 0.912 -0.033 -3.411
H -2.045 -0.402 -0.582
C 0.474 0.940 1.610
C 0.183 -0.657 -2.900
C -0.109 1.394 0.281
C -1.811 0.023 -1.554

Harmonic vibrations (cm^-1): 41, 49, 59, 93, 128, 137, 168, 203, 239, 286, 321, 364, 422, 455, 465, 505, 588, 630, 666, 770, 852, 900, 954, 985, 1030, 1075, 1086, 1129, 1153, 1163, 1184, 1204, 1236, 1257, 1339, 1364, 1385, 1408, 1442, 1445, 1448, 1474, 1477, 1479, 1486, 1498, 1510, 1525, 1561, 1767, 3036, 3043, 3044, 3051, 3072, 3100, 3115, 3116, 3130, 3143, 3155, 3164, 3168
Zero-point energy: 513 kJ/mol
Entropy at 298.15 K (vibrations below 60 cm^-1 counted as 60): 461.4 J/(mol K)
Rotational constants (GHz): 1.555, 0.829, 0.682

## COC(=O)c1cccc(Cl)c1, C8H7ClO2

18
COC(=O)c1cccc(Cl)c1 C8H7ClO2
H 3.174 0.735 2.003
H -3.273 -1.675 0.245
C -2.719 -0.114 -1.111
H 0.339 1.358 -1.249
C -2.482 -1.013 -0.077
C -1.695 0.732 -1.519
H -1.037 -1.755 1.343
C 3.271 0.515 0.944
C 1.093 -0.298 0.804
C -1.239 -1.064 0.538
C -0.224 -0.210 0.116
Cl -1.984 1.854 -2.805
H 3.711 -0.471 0.822
H -3.681 -0.063 -1.598
O 1.988 0.566 0.308
H 3.870 1.268 0.447
C -0.445 0.696 -0.919
O 1.334 -1.060 1.708

Harmonic vibrations (cm^-1): 46, 103, 124, 157, 188, 214, 272, 346, 359, 408, 434, 504, 507, 668, 687, 756, 764, 826, 870, 922, 946, 1006, 1011, 1017, 1100, 1114, 1162, 1181, 1186, 1226, 1289, 1331, 1335, 1452, 1479, 1496, 1508, 1515, 1624, 1645, 1782, 3068, 3152, 3183, 3198, 3215, 3221, 3233
Zero-point energy: 352 kJ/mol
Entropy at 298.15 K (vibrations below 60 cm^-1 counted as 60): 416.3 J/(mol K)
Rotational constants (GHz): 1.781, 0.559, 0.427